**Conformers (calculated, isolated molecules, atoms numbered as in the SMILES, hydrogens last, from a machine-learned potential, ±0.4 kJ/mol)**

CS[C@H]1CC[C@@H]2NCCC[C@@]2(S(C)(=O)=O)CC1:

conformer	shape	ΔE (kJ/mol)
1	C1-S2-C3-C4 60°; C10-C11-S12-C13 -64°; C5 on C6 equatorial; S12 on C11 axial; C16 on C11 equatorial	0.0
2	C1-S2-C3-C4 73°; C10-C11-S12-C13 -53°; C5 on C6 equatorial; S12 on C11 axial; C16 on C11 equatorial	1.9
3	C1-S2-C3-C4 73°; C10-C11-S12-C13 57°; C5 on C6 equatorial; S12 on C11 axial; C16 on C11 equatorial; hydrogen bond N7-H···O15 2.29 Å	2.8
4	C1-S2-C3-C4 62°; C10-C11-S12-C13 47°; C5 on C6 equatorial; S12 on C11 axial; C16 on C11 equatorial; hydrogen bond N7-H···O14 2.27 Å	3.0
5	C1-S2-C3-C4 -70°; C10-C11-S12-C13 -80°; C5 on C6 equatorial; S12 on C11 axial; C16 on C11 equatorial	7.9

CO/C(=C/OC(C)=O)C1CC1:

conformer	shape	ΔE (kJ/mol)
1	C1-O2-C3-C4 1°; C3-C4-O5-C6 -180°; C4-O5-C6-C7 180°; O2-C3-C9-C10 -63°	0.0
2	C1-O2-C3-C4 -1°; C3-C4-O5-C6 176°; C4-O5-C6-C7 178°; O2-C3-C9-C10 -144°	1.1
3	C1-O2-C3-C4 0°; C3-C4-O5-C6 -175°; C4-O5-C6-C7 -179°; O2-C3-C9-C10 -37°	1.2
4	C1-O2-C3-C4 -129°; C3-C4-O5-C6 -177°; C4-O5-C6-C7 -179°; O2-C3-C9-C10 118°	9.6
5	C1-O2-C3-C4 129°; C3-C4-O5-C6 176°; C4-O5-C6-C7 178°; O2-C3-C9-C10 -52°	9.7

CP(C)[C@H](Cl)CS(C)(=O)=O:

conformer	shape	ΔE (kJ/mol)
1	C1-P2-C4-Cl5 53°; P2-C4-C6-S7 -154°; C4-C6-S7-C8 -78°	0.0
2	C1-P2-C4-Cl5 -166°; P2-C4-C6-S7 -159°; C4-C6-S7-C8 -77°	2.8
3	C1-P2-C4-Cl5 48°; P2-C4-C6-S7 -77°; C4-C6-S7-C8 87°	5.0
4	C1-P2-C4-Cl5 -179°; P2-C4-C6-S7 -156°; C4-C6-S7-C8 -76°	7.0
5	C1-P2-C4-Cl5 52°; P2-C4-C6-S7 -162°; C4-C6-S7-C8 158°	9.8

CC#CCC(=N)c1ccncc1:

conformer	shape	ΔE (kJ/mol)
1	C3-C4-C5-N6 -1°; C4-C5-C7-C8 -179°	0.0
2	C3-C4-C5-N6 -111°; C4-C5-C7-C8 180°	8.3
3	C3-C4-C5-N6 -112°; C4-C5-C7-C8 -178°	8.4
4	C3-C4-C5-N6 -109°; C4-C5-C7-C8 -7°	8.6
5	C3-C4-C5-N6 -128°; C4-C5-C7-C8 -152°	10.7

Cc1cccc(C(=O)O[C@H]2CNCN[C@H]2CSc2nn[nH]n2)c1:

conformer	shape	ΔE (kJ/mol)
1	C5-C6-C7-O8 180°; C6-C7-O9-C10 178°; C7-O9-C10-C11 83°; N14-C15-C16-S17 175°; C15-C16-S17-C18 74°; O9 on C10 axial; C16 on C15 equatorial	0.0
2	C5-C6-C7-O8 -172°; C6-C7-O9-C10 172°; C7-O9-C10-C11 82°; N14-C15-C16-S17 -178°; C15-C16-S17-C18 -108°; O9 on C10 axial; C16 on C15 equatorial	0.9
3	C5-C6-C7-O8 180°; C6-C7-O9-C10 -180°; C7-O9-C10-C11 83°; N14-C15-C16-S17 -54°; C15-C16-S17-C18 -161°; O9 on C10 axial; C16 on C15 equatorial	4.7
4	C5-C6-C7-O8 3°; C6-C7-O9-C10 180°; C7-O9-C10-C11 82°; N14-C15-C16-S17 -49°; C15-C16-S17-C18 -160°; O9 on C10 equatorial; C16 on C15 axial	14.5
5	C5-C6-C7-O8 -172°; C6-C7-O9-C10 -177°; C7-O9-C10-C11 -64°; N14-C15-C16-S17 -178°; C15-C16-S17-C18 77°; O9 on C10 axial; C16 on C15 equatorial; hydrogen bond N12-H···O8 2.22 Å; hydrogen bond N14-H···O8 2.23 Å	18.2

Cc1cccc(C(=O)O[C@H]2CNCN[C@@H]2CSc2nn[nH]n2)c1:

conformer	shape	ΔE (kJ/mol)
1	C5-C6-C7-O8 -177°; C6-C7-O9-C10 178°; C7-O9-C10-C11 84°; N14-C15-C16-S17 61°; C15-C16-S17-C18 -89°; O9 on C10 equatorial; C16 on C15 equatorial	0.0
2	C5-C6-C7-O8 177°; C6-C7-O9-C10 178°; C7-O9-C10-C11 85°; N14-C15-C16-S17 172°; C15-C16-S17-C18 -165°; O9 on C10 equatorial; C16 on C15 equatorial	7.9
3	C5-C6-C7-O8 -173°; C6-C7-O9-C10 -180°; C7-O9-C10-C11 -67°; N14-C15-C16-S17 -55°; C15-C16-S17-C18 -92°; O9 on C10 equatorial; C16 on C15 equatorial	7.9
4	C5-C6-C7-O8 -6°; C6-C7-O9-C10 179°; C7-O9-C10-C11 159°; N14-C15-C16-S17 61°; C15-C16-S17-C18 -104°; O9 on C10 axial; C16 on C15 axial	10.2
5	C5-C6-C7-O8 1°; C6-C7-O9-C10 -179°; C7-O9-C10-C11 84°; N14-C15-C16-S17 62°; C15-C16-S17-C18 -105°; O9 on C10 axial; C16 on C15 axial	12.1